A distorted molecule: calculated forces (eV/Å, ±0.009) and positions (Å); atoms in the order of the SMILES, hydrogens last

C=C[C@@H](CC#N)S/C=C\Br:

Energy above the relaxed shape: 6.176 eV

atom Fx Fy Fz x y z
C1 -8.096 5.731 12.069 0.591 1.734 -1.354
C2 13.791 -9.479 -18.666 0.045 1.310 0.129
C3 1.731 -0.136 2.877 0.514 -0.051 0.333
C4 -4.607 -7.420 -1.969 1.430 0.045 1.759
C5 -2.604 -0.957 0.764 2.535 0.758 1.519
N6 7.065 2.979 -1.071 3.575 1.105 1.407
S7 -2.442 -2.013 0.889 -0.833 -1.088 0.682
C8 3.238 2.538 -0.958 -1.678 -1.190 -0.882
C9 0.497 -0.040 0.600 -2.756 -1.858 -1.237
Br10 -0.851 -0.793 0.636 -3.602 -2.805 0.087
H11 0.941 -1.135 -0.911 0.190 2.780 -1.453
H12 3.915 -4.215 -4.787 1.071 1.250 -1.999
H13 -9.655 10.022 9.562 -0.440 1.820 0.599
H14 -0.116 1.201 -0.649 1.169 -0.623 -0.331
H15 0.074 3.680 -0.626 1.578 -1.189 2.069
H16 -1.151 1.163 2.215 0.678 0.419 2.345
H17 -1.424 -1.282 0.630 -1.058 -0.527 -1.596
H18 -0.305 0.157 -0.606 -3.110 -1.977 -2.228